**Computed electron affinities of radicals (gas phase, 298.15 K, from a machine-learned potential, ±2 kJ/mol)**

radical: anion | electron affinity (kJ/mol)
[CH2]C(=O)OC1CCN(S(C)(=O)=O)CC1: [CH2-]C(=O)OC1CCN(S(C)(=O)=O)CC1 | 213
[CH2]S(=O)(=O)N1CCC(OC(C)=O)CC1: [CH2-]S(=O)(=O)N1CCC(OC(C)=O)CC1 | 227
[NH]S(=O)(=O)c1sc(F)cc1OC(F)(F)F: [NH-]S(=O)(=O)c1sc(F)cc1OC(F)(F)F | 381
CCc1cnc2c(C(C)(CC)CC)onc2c1B([O])O: CCc1cnc2c(C(C)(CC)CC)onc2c1B([O-])O | 329
[O]C(=O)c1cccc(CC2CCC2)c1: O=C([O-])c1cccc(CC2CCC2)c1 | 346